Bonds broken and formed (computed, isolated molecules, 298.15 K, bond dissociation enthalpies in kJ/mol, machine-learned potential, ±2 kJ/mol)

NC(O)Cc1ccco1 + Cl (hydrogen chloride) -> ClCc1ccco1 (2-chloromethylfuran) + NCO: ΔH 63 kJ/mol
  broken: C-C in NC(O)Cc1ccco1 306, Cl-H in Cl (hydrogen chloride) 431
  formed: C-Cl in ClCc1ccco1 (2-chloromethylfuran) 278, C-H in NCO 396

COC(=O)CCCOC(C)=O + C (methane) -> CCOC(C)=O (ethyl acetate) + CCC(=O)OC: ΔH 13 kJ/mol
  broken: C-C in COC(=O)CCCOC(C)=O 378, C-H in C (methane) 438
  formed: C-C in CCOC(C)=O (ethyl acetate) 377, C-H in CCC(=O)OC 426